## Conformers (calculated, isolated molecules, atoms numbered as in the SMILES, hydrogens last, machine-learned potential, ±0.004 eV)

### C#C[C@@]12CC[C@@]1(Br)C[C@@H](C)S[C@@H](/C=N/O)N2

conformer: shape | ΔE (eV)
1: S11-C12-C13-N14 112°; C13-N14-O15-H30 -179° | 0.000
2: S11-C12-C13-N14 -121°; C13-N14-O15-H30 180° | 0.090
3: S11-C12-C13-N14 -118°; C13-N14-O15-H30 180° | 0.111
4: S11-C12-C13-N14 131°; C13-N14-O15-H30 178° | 0.186

### C#C[C@@]12CC[C@@]1(Br)C[C@@H](C)S[C@H](/C=N/O)N2

1: S11-C12-C13-N14 -120°; C13-N14-O15-H30 179°; hydrogen bond N16-H···N14 2.14 Å | 0.000
2: S11-C12-C13-N14 114°; C13-N14-O15-H30 180° | 0.075
3: S11-C12-C13-N14 -104°; C13-N14-O15-H30 179° | 0.091
4: S11-C12-C13-N14 113°; C13-N14-O15-H30 -180° | 0.130

### C#C[C@@]12CC[C@@]1(Br)C[C@H](C)S[C@@H](/C=N\O)N2

1: S11-C12-C13-N14 -176°; C13-N14-O15-H30 -18°; hydrogen bond O15-H···N16 1.87 Å | 0.000
2: S11-C12-C13-N14 -95°; C13-N14-O15-H30 -179° | 0.058
3: S11-C12-C13-N14 78°; C13-N14-O15-H30 -179°; hydrogen bond N16-H···O15 2.06 Å | 0.061
4: S11-C12-C13-N14 -159°; C13-N14-O15-H30 178°; hydrogen bond N16-H···O15 2.28 Å | 0.069

### C#C[C@@]12CC[C@@]1(Br)C[C@H](C)S[C@H](/C=N/O)N2

1: S11-C12-C13-N14 -108°; C13-N14-O15-H30 179° | 0.000
2: S11-C12-C13-N14 112°; C13-N14-O15-H30 -180° | 0.048
3: S11-C12-C13-N14 125°; C13-N14-O15-H30 179° | 0.179
4: S11-C12-C13-N14 -135°; C13-N14-O15-H30 -178° | 0.185

### C#C[C@@]12CC[C@@H]1CCN2C[C@@H]1CCNC1

1: C8-N9-C10-C11 -176°; N9-C10-C11-C12 -179° | 0.000
2: C8-N9-C10-C11 68°; N9-C10-C11-C12 174° | 0.005
3: C8-N9-C10-C11 -70°; N9-C10-C11-C12 -58° | 0.024
4: C8-N9-C10-C11 66°; N9-C10-C11-C12 -83° | 0.072

### C#C[C@@]12CC[C@H]1CCN2C[C@@H]1CCNC1

1: C8-N9-C10-C11 -179°; N9-C10-C11-C12 -178° | 0.000
2: C8-N9-C10-C11 -179°; N9-C10-C11-C12 176° | 0.049
3: C8-N9-C10-C11 -69°; N9-C10-C11-C12 -58° | 0.052
4: C8-N9-C10-C11 -168°; N9-C10-C11-C12 -74° | 0.062
5: C8-N9-C10-C11 -69°; N9-C10-C11-C12 -60° | 0.079